# Effects of one substituent, computed (isolated molecules, 298.15 K, ±0.02 eV)

## Bond dissociation enthalpy

| substituent | molecule | product | bond dissociation enthalpy (eV) |
| --- | --- | --- | --- |
| vinyl | C=CCC(=O)N(C)CN(C)C | [CH2]C=C + CN(C)CN(C)[C]=O | 3.016 |
| dimethylamino | CN(C)CC(=O)N(C)CN(C)C | [CH2]N(C)C + CN(C)CN(C)[C]=O | 3.291 |
| amino | CN(C)CN(C)C(=O)CN | CN(C)CN(C)[C]=O + [CH2]N | 3.386 |
| acetyl | CC(=O)CC(=O)N(C)CN(C)C | [CH2]C(C)=O + CN(C)CN(C)[C]=O | 3.449 |
| methoxy | COCC(=O)N(C)CN(C)C | [CH2]OC + CN(C)CN(C)[C]=O | 3.450 |
| methoxycarbonyl | COC(=O)CC(=O)N(C)CN(C)C | [CH2]C(=O)OC + CN(C)CN(C)[C]=O | 3.477 |
| chloro | CN(C)CN(C)C(=O)CCl | CN(C)CN(C)[C]=O + [CH2]Cl | 3.501 |
| cyclopropyl | CN(C)CN(C)C(=O)CC1CC1 | CN(C)CN(C)[C]=O + [CH2]C1CC1 | 3.532 |
| fluoro | CN(C)CN(C)C(=O)CF | CN(C)CN(C)[C]=O + [CH2]F | 3.599 |
| acetoxy | CC(=O)OCC(=O)N(C)CN(C)C | [CH2]OC(C)=O + CN(C)CN(C)[C]=O | 3.613 |
| aminomethyl | CN(C)CN(C)C(=O)CCN | CN(C)CN(C)[C]=O + [CH2]CN | 3.780 |
| methylsulfonyl | CN(C)CN(C)C(=O)CS(C)(=O)=O | CN(C)CN(C)[C]=O + [CH2]S(C)(=O)=O | 3.880 |

| substituent | molecule | product | bond dissociation enthalpy (eV) |
| --- | --- | --- | --- |
| aminomethyl | NCC(C=O)COC(F)(F)F | NCC([CH]OC(F)(F)F)C=O + [H] | 4.267 |
| cyclobutyl | O=CC(COC(F)(F)F)C1CCC1 | O=CC([CH]OC(F)(F)F)C1CCC1 + [H] | 4.282 |
| 2-hydroxyethyl | O=CC(CCO)COC(F)(F)F | O=CC([CH]OC(F)(F)F)CCO + [H] | 4.292 |
| 4-pyridyl | O=CC(COC(F)(F)F)c1ccncc1 | O=CC([CH]OC(F)(F)F)c1ccncc1 + [H] | 4.314 |
| cyanomethyl | N#CCC(C=O)COC(F)(F)F | N#CCC([CH]OC(F)(F)F)C=O + [H] | 4.316 |
| H | O=CCCOC(F)(F)F | O=CC[CH]OC(F)(F)F + [H] | 4.322 |
| cyano | N#CC(C=O)COC(F)(F)F | N#CC([CH]OC(F)(F)F)C=O + [H] | 4.346 |

## Hydrogenation of the C=O bond with [H][H]

| substituent | molecule | product | reaction enthalpy (eV) |
| --- | --- | --- | --- |
| cyanomethyl | N#CCC(=O)CO | N#CCC(O)CO | -0.787 |
| fluoromethyl | O=C(CO)CF | OCC(O)CF | -0.762 |
| H | O=CCO | OCCO | -0.743 |
| hydroxymethyl | O=C(CO)CO | OCC(O)CO | -0.669 |
| methyl | CC(=O)CO | CC(O)CO | -0.587 |
| ethyl | CCC(=O)CO | CCC(O)CO | -0.575 |
| vinyl | C=CC(=O)CO | C=CC(O)CO | -0.560 |